**Calculated conformers (isolated molecules, atoms numbered as in the SMILES, hydrogens last, ±0.004 eV)**

**C[C@@H](O)C[C@@H]1C[C@H](C[N+](=O)[O-])CN1**

| conformer | shape | energy above the lowest (eV) |
| --- | --- | --- |
| 1 | C1-C2-O3-H18 167°; C1-C2-C4-C5 177°; C2-C4-C5-C6 -174°; C6-C7-C8-N9 -52°; C7-C8-N9-O10 111°; hydrogen bond O3-H···N13 2.00 Å | 0.000 |
| 2 | C1-C2-O3-H18 171°; C1-C2-C4-C5 176°; C2-C4-C5-C6 -175°; C6-C7-C8-N9 179°; C7-C8-N9-O10 113°; hydrogen bond O3-H···N13 2.02 Å | 0.008 |
| 3 | C1-C2-O3-H18 170°; C1-C2-C4-C5 176°; C2-C4-C5-C6 -175°; C6-C7-C8-N9 59°; C7-C8-N9-O10 -114°; hydrogen bond O3-H···N13 2.01 Å | 0.011 |
| 4 | C1-C2-O3-H18 65°; C1-C2-C4-C5 177°; C2-C4-C5-C6 -172°; C6-C7-C8-N9 176°; C7-C8-N9-O10 109°; hydrogen bond N13-H···O3 2.30 Å | 0.066 |
| 5 | C1-C2-O3-H18 -53°; C1-C2-C4-C5 -177°; C2-C4-C5-C6 -164°; C6-C7-C8-N9 61°; C7-C8-N9-O10 66°; hydrogen bond N13-H···O3 2.25 Å | 0.072 |

**C[C@@H](O)C[C@H]1C[C@@H](C[N+](=O)[O-])CN1**

| conformer | shape | energy above the lowest (eV) |
| --- | --- | --- |
| 1 | C1-C2-O3-H18 76°; C1-C2-C4-C5 -61°; C2-C4-C5-C6 178°; C6-C7-C8-N9 53°; C7-C8-N9-O10 -110°; hydrogen bond O3-H···N13 2.04 Å | 0.000 |
| 2 | C1-C2-O3-H18 72°; C1-C2-C4-C5 -60°; C2-C4-C5-C6 179°; C6-C7-C8-N9 -179°; C7-C8-N9-O10 70°; hydrogen bond O3-H···N13 2.06 Å | 0.002 |
| 3 | C1-C2-O3-H18 73°; C1-C2-C4-C5 -60°; C2-C4-C5-C6 179°; C6-C7-C8-N9 -59°; C7-C8-N9-O10 -68°; hydrogen bond O3-H···N13 2.06 Å | 0.007 |
| 4 | C1-C2-O3-H18 -169°; C1-C2-C4-C5 -162°; C2-C4-C5-C6 -167°; C6-C7-C8-N9 60°; C7-C8-N9-O10 83° | 0.026 |

**C[C@@H](O)C[C@H]1C[C@H](C[N+](=O)[O-])CN1**

| conformer | shape | energy above the lowest (eV) |
| --- | --- | --- |
| 1 | C1-C2-O3-H18 167°; C1-C2-C4-C5 178°; C2-C4-C5-C6 -60°; C6-C7-C8-N9 66°; C7-C8-N9-O10 72°; hydrogen bond O3-H···N13 1.97 Å | 0.000 |
| 2 | C1-C2-O3-H18 165°; C1-C2-C4-C5 173°; C2-C4-C5-C6 -62°; C6-C7-C8-N9 -63°; C7-C8-N9-O10 -89°; hydrogen bond O3-H···N13 1.93 Å | 0.002 |
| 3 | C1-C2-O3-H18 82°; C1-C2-C4-C5 -55°; C2-C4-C5-C6 -175°; C6-C7-C8-N9 -62°; C7-C8-N9-O10 85°; hydrogen bond O3-H···N13 1.96 Å | 0.018 |
| 4 | C1-C2-O3-H18 -52°; C1-C2-C4-C5 -175°; C2-C4-C5-C6 -172°; C6-C7-C8-N9 -179°; C7-C8-N9-O10 100° | 0.076 |
| 5 | C1-C2-O3-H18 81°; C1-C2-C4-C5 -54°; C2-C4-C5-C6 -167°; C6-C7-C8-N9 -54°; C7-C8-N9-O10 91°; hydrogen bond O3-H···N13 1.96 Å | 0.077 |